**Calculated isomers (isolated molecules, 298.15 K)**

**C16H28BNO5S (±1.4 kJ/mol)**

| isomer | ΔH relative to the lowest isomer listed (kJ/mol) |
| --- | --- |
| O=C(O[C@@H]1CC[C@@H]2CSCC[C@@H]2C1)[C@]1(O)CCNC[C@H](B(O)O)C1 | 0 |
| O=C(O[C@@H]1CC[C@@H]2CSCC[C@H]2C1)[C@@]1(O)CCNC[C@H](B(O)O)C1 | 33 |
| O=C(O[C@@H]1CC[C@@H]2CSCC[C@@H]2C1)[C@]1(O)CCNC[C@@H](B(O)O)C1 | 36 |
| O=C(O[C@@H]1CC[C@@H]2CSCC[C@@H]2C1)[C@@]1(O)CCNC[C@H](B(O)O)C1 | 23 |

**C6H14BNO3 (±2 kJ/mol)**

| isomer | ΔH relative to the lowest isomer listed (kJ/mol) |
| --- | --- |
| COC/C=C/N(C)CB(O)O | 50 |
| COCCN(C)/C=C/B(O)O | 21 |
| CC(C)(C)C/C(=N\O)B(O)O | 13 |
| CN(/C=C/CCO)CB(O)O | 7 |
| CC(C)(C)/C(CB(O)O)=N/O | 0 |

**C11H17ClN4O2S (±1.2 kJ/mol)**

| isomer | ΔH relative to the lowest isomer listed (kJ/mol) |
| --- | --- |
| ONc1ccnnc1CC[C@@H](Cl)[C@H]1CSC[C@@H]1NO | 20 |
| ONc1ccnnc1CC[C@@H](Cl)[C@@H]1CSC[C@H]1NO | 0 |
| ONc1ccnnc1CC[C@@H](Cl)[C@@H]1CSC[C@@H]1NO | 14 |
| ONc1ccnnc1CC[C@@H](Cl)[C@H]1CSC[C@H]1NO | 23 |

**C10H15NO (±2 kJ/mol)**

| isomer | ΔH relative to the lowest isomer listed (kJ/mol) |
| --- | --- |
| CC(C)(C)c1ccc(CO)cn1 | 0 |
| COc1ccc(C(C)(C)C)nc1 | 33 |

**C13H17NO (±1 kJ/mol)**

| isomer | ΔH relative to the lowest isomer listed (kJ/mol) |
| --- | --- |
| NC(=O)[C@@H]1CCC[C@@H]1Cc1ccccc1 | 10 |
| NC(=O)[C@@H]1CCC[C@H]1Cc1ccccc1 | 0 |

**C6H8S (±0.7 kJ/mol)**

| isomer | ΔH relative to the lowest isomer listed (kJ/mol) |
| --- | --- |
| C#C[C@@H]1C[C@H]1SC | 0 |
| C#C[C@@H]1C[C@@H]1SC | 3 |

**C14H22ClNOSSi (±1.2 kJ/mol)**

| isomer | ΔH relative to the lowest isomer listed (kJ/mol) |
| --- | --- |
| C#C[C@@]12CC[C@@](N)(C(C)=O)S[C@]1(Cl)C[C@H]2[Si](C)(C)C | 0 |
| C#C[C@@]12CC[C@](N)(C(C)=O)S[C@@]1(Cl)C[C@@H]2[Si](C)(C)C | 62 |
| C#C[C@@]12CC[C@@](N)(C(C)=O)S[C@]1(Cl)C[C@@H]2[Si](C)(C)C | 9 |
| C#C[C@@]12CC[C@@](N)(C(C)=O)S[C@@]1(Cl)C[C@@H]2[Si](C)(C)C | 55 |

**C9H13NO (±2 kJ/mol)**

| isomer | ΔH relative to the lowest isomer listed (kJ/mol) |
| --- | --- |
| COC[C@@H]1CCC=C1CC#N | 107 |
| CC(=O)[C@@H]1CC[C@H](CC#N)C1 | 0 |
| C#CCN(C=O)CC1CCC1 | 247 |